## Computed bond dissociation enthalpies (isolated molecules, 298.15 K, ±0.5 kcal/mol)

### CP(C)c1ccncn1

{"bond": "C-H", "radicals_formed": "CP(C)c1[c]cncn1 + hydrogen atom, [H]", "bond_dissociation_enthalpy_kcal_per_mol": 114.2}
{"bond": "C-H", "radicals_formed": "CP(C)c1ccn[c]n1 + hydrogen atom, [H]", "bond_dissociation_enthalpy_kcal_per_mol": 108.1}
{"bond": "C-H", "radicals_formed": "CP(C)c1c[c]ncn1 + hydrogen atom, [H]", "bond_dissociation_enthalpy_kcal_per_mol": 106.3}
{"bond": "C-H", "radicals_formed": "[CH2]P(C)c1ccncn1 + hydrogen atom, [H]", "bond_dissociation_enthalpy_kcal_per_mol": 97.5}
{"bond": "C-P", "radicals_formed": "C[P]C + [c]1ccncn1", "bond_dissociation_enthalpy_kcal_per_mol": 79.9}
{"bond": "C-P", "radicals_formed": "methyl radical, [CH3] + C[P]c1ccncn1", "bond_dissociation_enthalpy_kcal_per_mol": 71.0}

### CP(C)c1ncccn1

{"bond": "C-H", "radicals_formed": "CP(C)c1nc[c]cn1 + hydrogen atom, [H]", "bond_dissociation_enthalpy_kcal_per_mol": 114.2}
{"bond": "C-H", "radicals_formed": "CP(C)c1n[c]ccn1 + hydrogen atom, [H]", "bond_dissociation_enthalpy_kcal_per_mol": 106.0}
{"bond": "C-H", "radicals_formed": "[CH2]P(C)c1ncccn1 + hydrogen atom, [H]", "bond_dissociation_enthalpy_kcal_per_mol": 97.8}
{"bond": "C-P", "radicals_formed": "C[P]C + [c]1ncccn1", "bond_dissociation_enthalpy_kcal_per_mol": 82.4}
{"bond": "C-P", "radicals_formed": "methyl radical, [CH3] + C[P]c1ncccn1", "bond_dissociation_enthalpy_kcal_per_mol": 72.6}